**Geometry and vibrations (calculated, gas phase, Å, at the energy minimum)**

**COC/C(=C/[C@@H]1CO1)C1CC1, C9H14O2**

Harmonic vibrations (cm^-1): 37, 47, 79, 99, 130, 153, 189, 211, 252, 302, 341, 422, 431, 499, 569, 676, 741, 806, 822, 834, 871, 889, 939, 945, 949, 970, 1045, 1059, 1090, 1090, 1108, 1131, 1142, 1147, 1163, 1180, 1186, 1208, 1218, 1226, 1241, 1279, 1305, 1330, 1390, 1407, 1456, 1473, 1477, 1492, 1498, 1516, 1518, 1528, 1717, 2996, 3001, 3057, 3092, 3105, 3140, 3141, 3143, 3146, 3150, 3183, 3201, 3230, 3243
Zero-point energy: 5.868 eV
Entropy at 298.15 K (vibrations below 60 cm^-1 counted as 60): 452.3 J/(mol K)
Rotational constants (GHz): 1.382, 0.748, 0.542

25
COC/C(=C/[C@@H]1CO1)C1CC1
H 0.9371 0.9058 -1.9387
C 3.0222 0.3381 -1.5961
H -1.8382 1.7238 -2.1148
C -0.4893 -0.5016 1.8169
H 0.4009 -2.9411 1.7626
H 0.4192 -0.6913 2.3999
C -1.2912 0.4260 -0.3926
H -0.1942 -2.5654 0.1334
H 3.6331 -0.2763 -0.9460
C 1.1562 0.2152 0.1283
C 1.6643 0.6892 -1.1690
H -3.2952 1.3459 -0.0782
O -1.2504 -1.6912 1.6999
H -1.9718 2.0447 0.9615
H -1.7723 -0.4239 -0.8604
H 3.2491 0.2858 -2.6535
H 1.9223 -0.0514 0.8499
C -0.1306 0.0811 0.4752
C -1.3706 1.7272 -1.1417
H -1.1328 -3.6389 1.1947
C -2.2378 1.5044 0.0645
H -0.5493 2.4191 -1.0312
C -0.4984 -2.7581 1.1655
H -1.1249 0.1893 2.3700
O 2.7425 1.6434 -1.1000

**COC/C(=C\[C@@H]1CO1)C1CC1, C9H14O2**

Harmonic vibrations (cm^-1): 23, 47, 56, 94, 125, 143, 178, 230, 239, 307, 351, 423, 475, 485, 518, 669, 753, 798, 827, 839, 862, 894, 923, 942, 952, 968, 1034, 1050, 1076, 1082, 1094, 1141, 1144, 1154, 1164, 1181, 1188, 1203, 1213, 1224, 1241, 1283, 1316, 1327, 1393, 1426, 1437, 1472, 1478, 1497, 1502, 1516, 1518, 1527, 1725, 2999, 3032, 3062, 3090, 3106, 3142, 3144, 3153, 3157, 3164, 3172, 3202, 3231, 3245
Zero-point energy: 5.866 eV
Entropy at 298.15 K (vibrations below 60 cm^-1 counted as 60): 456.0 J/(mol K)
Rotational constants (GHz): 1.226, 0.789, 0.542

25
COC/C(=C\[C@@H]1CO1)C1CC1
H -1.8141 1.2745 0.9661
H 2.8619 -2.2136 -2.3457
O 0.8685 -2.6488 -1.7519
C 0.6580 0.2123 1.4832
C -1.6419 1.9668 -1.1169
C -0.7471 2.7799 -0.2214
H -1.2995 -1.6803 3.2793
H 1.4874 -0.4985 1.4483
H 0.2637 2.9493 -0.5631
H -1.2291 1.6361 -2.0576
C 0.2261 -0.4340 -0.9125
C 1.2608 -1.4768 -1.0131
C -0.0515 0.3221 0.1573
C -1.1136 1.3618 0.1460
H 1.0566 1.1889 1.7585
H -1.1659 -1.6999 1.5068
C 1.8636 -1.7962 -2.3107
H 1.5483 -1.2380 -3.1839
H -1.1826 3.5836 0.3521
C -0.6367 -1.4927 2.4402
H -2.6909 2.2171 -1.1483
H -0.3598 -0.3041 -1.8158
H 0.2271 -2.1615 2.5076
H 1.8433 -1.7062 -0.1312
O -0.2328 -0.1420 2.5266

**O=C(O)[C@@H](CCl)COC(F)(F)F, C5H6ClF3O3**

Harmonic vibrations (cm^-1): 18, 37, 59, 84, 102, 130, 207, 239, 242, 323, 434, 440, 457, 518, 581, 609, 627, 645, 689, 711, 762, 839, 897, 926, 1004, 1072, 1099, 1137, 1179, 1201, 1218, 1255, 1278, 1299, 1316, 1325, 1360, 1404, 1457, 1488, 1523, 1820, 3047, 3090, 3117, 3151, 3183, 3770
Zero-point energy: 3.308 eV
Entropy at 298.15 K (vibrations below 60 cm^-1 counted as 60): 463.5 J/(mol K)
Rotational constants (GHz): 1.309, 0.433, 0.376

18
O=C(O)[C@@H](CCl)COC(F)(F)F
H -0.5923 1.0909 1.2114
H -0.9049 0.7164 -1.2188
H 0.6964 -0.1316 1.2337
F -0.5108 -1.6745 2.7442
C 0.5360 -0.8069 -1.4719
H 1.9000 2.5639 -2.2070
C -0.2139 0.1913 0.7329
H -0.1435 -1.6366 -1.3118
C 0.0371 0.4307 -0.7408
F -2.4410 -2.1938 1.9393
O 1.2817 1.8222 -2.1907
H 0.6476 -0.6094 -2.5318
C -1.5493 -1.2248 2.0351
O 1.4238 2.2539 0.0058
C 0.9881 1.5941 -0.8985
F -2.0894 -0.2233 2.7375
Cl 2.1369 -1.3118 -0.8652
O -1.2026 -0.8507 0.7967

**C=C[C@@H](O/C=C/Cl)Oc1ccccc1, C11H11ClO2**

Harmonic vibrations (cm^-1): 11, 40, 53, 72, 89, 134, 145, 221, 234, 272, 314, 349, 407, 419, 463, 508, 522, 587, 623, 636, 703, 740, 766, 785, 837, 849, 896, 909, 919, 968, 974, 981, 1000, 1014, 1017, 1030, 1049, 1055, 1104, 1137, 1171, 1183, 1198, 1255, 1268, 1318, 1326, 1334, 1360, 1396, 1404, 1453, 1494, 1533, 1640, 1652, 1696, 1700, 3063, 3162, 3182, 3186, 3194, 3206, 3207, 3213, 3227, 3234, 3259
Zero-point energy: 5.291 eV
Entropy at 298.15 K (vibrations below 60 cm^-1 counted as 60): 492.0 J/(mol K)
Rotational constants (GHz): 0.818, 0.332, 0.272

25
C=C[C@@H](O/C=C/Cl)Oc1ccccc1
H -4.1315 0.9057 1.3769
H 0.4334 -0.6895 -1.8221
C 1.5653 2.2775 -2.0176
O 1.6831 -0.8115 -0.2870
H -2.4793 -2.9743 0.6483
C -3.4482 -1.1083 1.0643
H -2.0707 1.9394 0.4610
C 2.3762 -0.1435 0.6810
C 1.7891 0.9725 -1.8972
C -1.1424 0.0632 0.0436
O -0.0500 0.7444 -0.4415
C -3.3282 0.2785 1.0176
C -2.4041 -1.8971 0.6041
H -0.4217 -1.9502 -0.2191
C -1.2403 -1.3227 0.0959
H 2.6516 0.5075 -2.3573
C 3.2128 -0.8080 1.4712
H 0.7057 2.7433 -1.5599
H 3.3925 -1.8674 1.3899
Cl 4.0767 0.0027 2.7223
H -4.3419 -1.5656 1.4627
C 0.9119 0.0199 -1.1442
H 2.2452 2.9000 -2.5800
C -2.1806 0.8657 0.5086
H 2.1953 0.9177 0.7784

**C=C[C@@H](O/C=C\Cl)Oc1ccccc1, C11H11ClO2**

Harmonic vibrations (cm^-1): 14, 39, 53, 79, 105, 129, 151, 206, 237, 266, 338, 419, 443, 475, 486, 519, 579, 607, 626, 655, 703, 711, 765, 769, 808, 838, 859, 888, 910, 966, 972, 982, 1000, 1014, 1017, 1029, 1047, 1055, 1104, 1115, 1169, 1176, 1198, 1246, 1270, 1318, 1325, 1359, 1369, 1396, 1411, 1452, 1493, 1533, 1640, 1652, 1698, 1702, 3065, 3162, 3183, 3186, 3193, 3201, 3205, 3213, 3224, 3253, 3258
Zero-point energy: 5.302 eV
Entropy at 298.15 K (vibrations below 60 cm^-1 counted as 60): 486.3 J/(mol K)
Rotational constants (GHz): 0.792, 0.382, 0.282

25
C=C[C@@H](O/C=C\Cl)Oc1ccccc1
H -2.4747 -0.9299 4.0402
H -1.5751 -0.1166 -4.1095
C -0.0220 -1.6013 1.7987
H 2.3933 1.7221 -2.0420
C -0.3973 0.3620 -2.4351
C 3.1430 -0.1306 -1.3790
Cl -2.3265 2.0090 -3.3064
C -1.8082 -0.7932 3.2014
H 2.9972 -0.9960 -0.7504
H 0.1866 -0.5469 -2.4735
H 4.0373 -0.0814 -1.9824
C -0.8788 -1.7774 2.8740
C -1.0280 0.5504 1.3446
C -0.0952 -0.4351 1.0418
H -0.8173 -2.6835 3.4598
C -1.3570 0.5891 -3.3272
H -2.6020 1.1260 2.6713
O -0.1251 1.2376 -1.4339
H 1.0073 1.6749 0.1346
H -1.1226 1.4342 0.7332
C 0.9815 0.8809 -0.6139
C -1.8759 0.3611 2.4349
H 0.7105 -2.3498 1.5330
O 0.8003 -0.3580 -0.0010
C 2.2487 0.8527 -1.4133